**Effects of one substituent (calculated, isolated molecules, 298.15 K, ±2 kJ/mol)**

**Bond dissociation enthalpy**

substituent	molecule	product	bond dissociation enthalpy (kJ/mol)
acetamido	CC(=O)NC(=O)C1CC1	CC(=O)NC(=O)C1[CH]C1 + [H]	458.9
silyl	O=C([SiH3])C1CC1	O=C([SiH3])C1[CH]C1 + [H]	458.1
benzyl	O=C(Cc1ccccc1)C1CC1	O=C(Cc1ccccc1)C1[CH]C1 + [H]	457.7
methylthio	CSC(=O)C1CC1	CSC(=O)C1[CH]C1 + [H]	458.3
dimethylphosphino	CP(C)C(=O)C1CC1	CP(C)C(=O)C1[CH]C1 + [H]	463.6
H	formylcyclopropane, O=CC1CC1	O=CC1[CH]C1 + [H]	458.1
4-cyanophenyl	N#Cc1ccc(C(=O)C2CC2)cc1	N#Cc1ccc(C(=O)C2[CH]C2)cc1 + [H]	457.5
4-(trifluoromethyl)phenyl	O=C(c1ccc(C(F)(F)F)cc1)C1CC1	O=C(c1ccc(C(F)(F)F)cc1)C1[CH]C1 + [H]	458.9

substituent,molecule,product,bond dissociation enthalpy (kJ/mol)
amino,CCC(N)NC(=O)c1ccccc1,CCC(N)NC(=O)c1[c]cccc1 + [H],461.8
dimethylamino,CCC(NC(=O)c1ccccc1)N(C)C,CCC(NC(=O)c1[c]cccc1)N(C)C + [H],462.8
ethynyl,C#CC(CC)NC(=O)c1ccccc1,C#CC(CC)NC(=O)c1[c]cccc1 + [H],463.4
carbamoyl,CCC(NC(=O)c1ccccc1)C(N)=O,CCC(NC(=O)c1[c]cccc1)C(N)=O + [H],463.8
cyano,CCC(C#N)NC(=O)c1ccccc1,CCC(C#N)NC(=O)c1[c]cccc1 + [H],464.1
ethyl,CCC(CC)NC(=O)c1ccccc1,CCC(CC)NC(=O)c1[c]cccc1 + [H],462.7
vinyl,C=CC(CC)NC(=O)c1ccccc1,C=CC(CC)NC(=O)c1[c]cccc1 + [H],462.4
nitro,CCC(NC(=O)c1ccccc1)[N+](=O)[O-],CCC(NC(=O)c1[c]cccc1)[N+](=O)[O-] + [H],464.8

**Loss of hydrogen from the alcohol**

substituent,molecule,product,reaction enthalpy (kJ/mol)
4-aminophenyl,Nc1ccc(C(O)CC=O)cc1,Nc1ccc(C(=O)CC=O)cc1 + [H][H],54.9
ethyl,CCC(O)CC=O,CCC(=O)CC=O + [H][H],71.6
acetyl,CC(=O)C(O)CC=O,CC(=O)C(=O)CC=O + [H][H],85.2
isopropenyl,C=C(C)C(O)CC=O,C=C(C)C(=O)CC=O + [H][H],62.9
phenyl,O=CCC(O)c1ccccc1,O=CCC(=O)c1ccccc1 + [H][H],65.1
cyclobutyl,O=CCC(O)C1CCC1,O=CCC(=O)C1CCC1 + [H][H],73.3
fluoromethyl,O=CCC(O)CF,O=CCC(=O)CF + [H][H],82.1
cyclopropyl,O=CCC(O)C1CC1,O=CCC(=O)C1CC1 + [H][H],61.8